# Vibrations, computed (isolated molecules, harmonic)

## COC(=O)/C(=N/O)c1c(C(=O)O)cccc1C(F)F, C11H9F2NO5

Vibrational wavenumbers, cm⁻¹: 31, 36, 47, 56, 83, 101, 109, 141, 152, 162, 170, 181, 252, 261, 273, 302, 327, 355, 376, 422, 448, 459, 504, 510, 527, 559, 590, 615, 638, 658, 731, 735, 778, 795, 805, 819, 849, 923, 964, 972, 996, 1011, 1071, 1096, 1117, 1136, 1167, 1185, 1199, 1217, 1235, 1250, 1287, 1320, 1356, 1387, 1398, 1405, 1412, 1482, 1497, 1504, 1506, 1507, 1635, 1645, 1688, 1783, 1795, 3067, 3123, 3150, 3184, 3202, 3224, 3230, 3777, 3828
Zero-point energy: 519 kJ/mol
Entropy at 298.15 K (vibrations below 60 cm^-1 counted as 60): 569.7 J/(mol K)
Rotational constants (GHz): 0.440, 0.388, 0.261

## COC(=O)/C(=N\O)c1ccccc1, C9H9NO3

Vibrational wavenumbers, cm⁻¹: 26, 41, 96, 111, 151, 157, 205, 226, 275, 320, 330, 384, 401, 407, 491, 546, 626, 667, 692, 703, 761, 788, 849, 861, 941, 957, 994, 999, 1009, 1017, 1049, 1075, 1107, 1175, 1183, 1204, 1216, 1254, 1320, 1350, 1364, 1410, 1477, 1482, 1497, 1506, 1537, 1624, 1651, 1678, 1795, 3069, 3153, 3184, 3187, 3191, 3200, 3208, 3214, 3844
Zero-point energy: 444 kJ/mol
Entropy at 298.15 K (vibrations below 60 cm^-1 counted as 60): 457.2 J/(mol K)
Rotational constants (GHz): 1.455, 0.530, 0.432

## COC(=O)/C(=N\O)c1nc(S)cnc1S(N)(=O)=O, C7H8N4O5S2

Vibrational wavenumbers, cm⁻¹: 20, 37, 55, 73, 86, 94, 137, 148, 158, 188, 193, 215, 242, 259, 260, 279, 296, 327, 349, 371, 387, 407, 463, 473, 491, 516, 534, 568, 586, 619, 656, 682, 712, 758, 804, 834, 869, 891, 915, 928, 1008, 1023, 1061, 1114, 1123, 1184, 1186, 1207, 1219, 1244, 1255, 1315, 1378, 1432, 1441, 1449, 1477, 1497, 1506, 1562, 1572, 1582, 1695, 1809, 2713, 3069, 3154, 3184, 3190, 3490, 3628, 3826
Zero-point energy: 451 kJ/mol
Entropy at 298.15 K (vibrations below 60 cm^-1 counted as 60): 574.5 J/(mol K)
Rotational constants (GHz): 0.381, 0.334, 0.207

## COC(=O)/C(=N/OC(C)=O)c1nnon1, C6H6N4O5

Vibrational wavenumbers, cm⁻¹: 20, 34, 45, 64, 71, 81, 91, 136, 160, 206, 214, 274, 297, 317, 344, 387, 475, 577, 587, 593, 663, 674, 696, 767, 787, 803, 885, 951, 982, 994, 1023, 1047, 1069, 1076, 1130, 1186, 1199, 1224, 1297, 1379, 1408, 1469, 1480, 1486, 1487, 1499, 1506, 1562, 1679, 1787, 1876, 3068, 3071, 3145, 3156, 3188, 3194
Zero-point energy: 364 kJ/mol
Entropy at 298.15 K (vibrations below 60 cm^-1 counted as 60): 521.9 J/(mol K)
Rotational constants (GHz): 0.634, 0.521, 0.301